Relaxed molecules, computed positions (Å). Atoms in the order of the SMILES, hydrogens last

**NC/C=N\N**

Bonds of each atom but hydrogen, with their lengths:
N1: C2 1.472, H6 1.011, H7 1.011
C2: N1 1.472, C3 1.502, H8 1.093, H9 1.094
C3: C2 1.502, N4 1.282, H10 1.081
N4: C3 1.282, N5 1.377
N5: N4 1.377, H11 1.016, H12 1.005

{"atoms": ["N", "C", "C", "N", "N", "H", "H", "H", "H", "H", "H", "H"],
 "positions": [[0.92, -1.072, 0.116], [0.768, 0.192, -0.622], [-0.682, 0.514, -0.846], [-1.546, 0.695, 0.083], [-1.085, 0.6, 1.377], [1.899, -1.273, 0.267], [0.54, -1.836, -0.426], [1.291, 0.199, -1.582], [1.199, 0.982, 0.0], [-1.048, 0.643, -1.855], [-0.386, -0.128, 1.496], [-1.87, 0.482, 1.994]]}

**COCCCC1CCC1**

Bonds of each atom but hydrogen, with their lengths:
C1: O2 1.407, H10 1.095, H11 1.086, H12 1.096
O2: C1 1.407, C3 1.412
C3: O2 1.412, C4 1.511, H13 1.097, H14 1.099
C4: C3 1.511, C5 1.523, H15 1.092, H16 1.094
C5: C4 1.523, C6 1.511, H17 1.096, H18 1.091
C6: C5 1.511, C7 1.545, C9 1.548, H19 1.094
C7: C6 1.545, C8 1.543, H20 1.091, H21 1.088
C8: C7 1.543, C9 1.544, H22 1.088, H23 1.089
C9: C6 1.548, C8 1.544, H24 1.088, H25 1.092

{"atoms": ["C", "O", "C", "C", "C", "C", "C", "C", "C", "H", "H", "H", "H", "H", "H", "H", "H", "H", "H", "H", "H", "H", "H", "H", "H"],
 "positions": [[1.33, 3.886, -0.759], [0.52, 2.738, -0.692], [1.189, 1.601, -1.195], [0.271, 0.406, -1.089], [-0.106, 0.065, 0.347], [-1.001, -1.149, 0.43], [-1.347, -1.74, 1.815], [-1.259, -3.147, 1.188], [-0.423, -2.532, 0.045], [2.244, 3.76, -0.17], [0.757, 4.715, -0.355], [1.611, 4.114, -1.794], [1.479, 1.775, -2.239], [2.109, 1.43, -0.619], [-0.632, 0.604, -1.67], [0.769, -0.451, -1.552], [0.806, -0.125, 0.924], [-0.595, 0.926, 0.805], [-1.923, -0.973, -0.132], [-0.529, -1.57, 2.516], [-2.283, -1.44, 2.282], [-0.811, -3.943, 1.779], [-2.231, -3.48, 0.827], [-0.585, -2.9, -0.966], [0.644, -2.572, 0.273]]}